Bond dissociation enthalpy by substituent (calculated, isolated molecules, 298.15 K, from a machine-learned potential, ±2 kJ/mol):

| substituent | molecule | product | bond dissociation enthalpy (kJ/mol) |
| --- | --- | --- | --- |
| diazomethyl | COCCC(C)C=[N+]=[N-] | COCC[C](C)C=[N+]=[N-] + [H] | 303.5 |
| methylthio | COCCC(C)SC | COCC[C](C)SC + [H] | 387.5 |
| nitro | COCCC(C)[N+](=O)[O-] | COCC[C](C)[N+](=O)[O-] + [H] | 391.2 |
| methylsulfonyl | COCCC(C)S(C)(=O)=O | COCC[C](C)S(C)(=O)=O + [H] | 401.6 |
| sulfooxy | COCCC(C)OS(=O)(=O)O | COCC[C](C)OS(=O)(=O)O + [H] | 414.0 |

| substituent | molecule | product | bond dissociation enthalpy (kJ/mol) |
| --- | --- | --- | --- |
| H | O=CCCCCl | O=[C]CCCCl + [H] | 375.7 |
| amino | NC(CCl)CC=O | NC(CCl)C[C]=O + [H] | 375.9 |
| formyl | O=CCC(C=O)CCl | O=[C]CC(C=O)CCl + [H] | 378.3 |
| cyano | N#CC(CCl)CC=O | N#CC(CCl)C[C]=O + [H] | 379.2 |
| nitro | O=CCC(CCl)[N+](=O)[O-] | O=[C]CC(CCl)[N+](=O)[O-] + [H] | 380.3 |

| substituent | molecule | product | bond dissociation enthalpy (kJ/mol) |
| --- | --- | --- | --- |
| aminomethyl | COC(=O)CSCCN | [CH2]C(=O)OC + NCC[S] | 285.1 |
| methoxy | COCSCC(=O)OC | COC[S] + [CH2]C(=O)OC | 290.2 |
| hydroxymethyl | COC(=O)CSCCO | [CH2]C(=O)OC + OCC[S] | 292.7 |
| chloro | COC(=O)CSCCl | [CH2]C(=O)OC + [S]CCl | 294.3 |
| methylsulfonyl | COC(=O)CSCS(C)(=O)=O | [CH2]C(=O)OC + CS(=O)(=O)C[S] | 302.2 |